# Conformers (computed, isolated molecules, atoms numbered as in the SMILES, hydrogens last, ±0.1 kcal/mol)

## c1ccc([C@@H]2CC[C@H]2c2ccccc2)cc1

conformer,shape,ΔE (kcal/mol)
1,C3-C4-C5-C6 -18°; C7-C8-C9-C10 48°,0.00
2,C3-C4-C5-C6 -137°; C7-C8-C9-C10 45°,0.11
3,C3-C4-C5-C6 126°; C7-C8-C9-C10 125°,0.40

## c1ccc([C@H]2CC[C@H]2c2ccccc2)cc1

conformer,shape,ΔE (kcal/mol)
1,C3-C4-C5-C6 11°; C7-C8-C9-C10 26°,0.00
2,C3-C4-C5-C6 144°; C7-C8-C9-C10 -18°,0.04
3,C3-C4-C5-C6 21°; C7-C8-C9-C10 45°,0.09

## c1ccc(C[C@@H]2CC[C@@H]2[C@@H]2CO2)cc1

conformer,shape,ΔE (kcal/mol)
1,C3-C4-C5-C6 64°; C4-C5-C6-C7 180°; C8-C9-C10-C11 35°,0.00
2,C3-C4-C5-C6 60°; C4-C5-C6-C7 176°; C8-C9-C10-C11 38°,0.42
3,C3-C4-C5-C6 94°; C4-C5-C6-C7 -68°; C8-C9-C10-C11 41°,0.52
4,C3-C4-C5-C6 60°; C4-C5-C6-C7 172°; C8-C9-C10-C11 154°,1.01
5,C3-C4-C5-C6 93°; C4-C5-C6-C7 -69°; C8-C9-C10-C11 158°,1.50

## c1ccc(C[C@@H]2CC[C@H]2[C@@H]2CO2)cc1

conformer,shape,ΔE (kcal/mol)
1,C3-C4-C5-C6 83°; C4-C5-C6-C7 174°; C8-C9-C10-C11 132°,0.00
2,C3-C4-C5-C6 88°; C4-C5-C6-C7 58°; C8-C9-C10-C11 -105°,0.81
3,C3-C4-C5-C6 100°; C4-C5-C6-C7 -66°; C8-C9-C10-C11 131°,0.97
4,C3-C4-C5-C6 89°; C4-C5-C6-C7 59°; C8-C9-C10-C11 131°,1.16
5,C3-C4-C5-C6 95°; C4-C5-C6-C7 -69°; C8-C9-C10-C11 -105°,1.34

## c1ccc(C[C@@H]2CC[C@@H]2c2ccco2)cc1

conformer,shape,ΔE (kcal/mol)
1,C3-C4-C5-C6 69°; C4-C5-C6-C7 175°; C8-C9-C10-C11 134°,0.00
2,C3-C4-C5-C6 67°; C4-C5-C6-C7 -179°; C8-C9-C10-C11 -7°,0.06
3,C3-C4-C5-C6 98°; C4-C5-C6-C7 -67°; C8-C9-C10-C11 -4°,0.17
4,C3-C4-C5-C6 -88°; C4-C5-C6-C7 -69°; C8-C9-C10-C11 145°,0.53

## c1ccc(OC2CCC2)cc1 (phenoxycyclobutane)

conformer,shape,ΔE (kcal/mol)
1,C3-C4-O5-C6 -178°; C4-O5-C6-C7 -77°,0.00
2,C3-C4-O5-C6 2°; C4-O5-C6-C7 173°,1.35
3,C3-C4-O5-C6 92°; C4-O5-C6-C7 55°,3.26